# Conformers, calculated (isolated molecules, atoms numbered as in the SMILES, hydrogens last, ±0.4 kJ/mol)

## O=C(CS)c1ccccc1

conformer: shape | energy above the lowest (kJ/mol)
1: O1-C2-C3-S4 97°; C2-C3-S4-H13 -58°; O1-C2-C5-C6 -174° | 0.0
2: O1-C2-C3-S4 2°; C2-C3-S4-H13 -3°; O1-C2-C5-C6 -180° | 0.4
3: O1-C2-C3-S4 102°; C2-C3-S4-H13 64°; O1-C2-C5-C6 170° | 2.7
4: O1-C2-C3-S4 0°; C2-C3-S4-H13 180°; O1-C2-C5-C6 1° | 5.1

## NC(=O)c1nc(O)co1

1: H10-N1-C2-O3 -179°; N1-C2-C4-N5 0°; N5-C6-O7-H12 -1° | 0.0
2: H10-N1-C2-O3 -180°; N1-C2-C4-N5 180°; N5-C6-O7-H12 0° | 9.5
3: H10-N1-C2-O3 -179°; N1-C2-C4-N5 180°; N5-C6-O7-H12 180° | 24.8

## C[P@@](CCCO)c1nnc([C@@H](O)CC(=O)N2CCCCCC2)o1

1: C1-P2-C3-C4 161°; P2-C3-C4-C5 -122°; C3-C4-C5-O6 179°; C4-C5-O6-H33 -83°; C1-P2-C7-N8 -26°; hydrogen bond O6-H···O15 1.90 Å; hydrogen bond O12-H···O15 1.98 Å | 0.0
2: C1-P2-C3-C4 25°; P2-C3-C4-C5 71°; C3-C4-C5-O6 59°; C4-C5-O6-H33 -84°; C1-P2-C7-N8 -134°; hydrogen bond O6-H···N8 2.01 Å; hydrogen bond O12-H···N9 2.12 Å | 10.6
3: C1-P2-C3-C4 47°; P2-C3-C4-C5 85°; C3-C4-C5-O6 57°; C4-C5-O6-H33 60°; C1-P2-C7-N8 5°; hydrogen bond O12-H···O15 1.99 Å | 18.4
4: C1-P2-C3-C4 48°; P2-C3-C4-C5 178°; C3-C4-C5-O6 63°; C4-C5-O6-H33 -179°; C1-P2-C7-N8 21°; hydrogen bond O12-H···O15 1.95 Å | 22.0
5: C1-P2-C3-C4 -97°; P2-C3-C4-C5 62°; C3-C4-C5-O6 174°; C4-C5-O6-H33 176°; C1-P2-C7-N8 -136°; hydrogen bond O12-H···O15 1.99 Å | 25.9

## C[P@@](CCCO)c1nnc([C@H](O)CC(=O)N2CCCCCC2)o1

1: C1-P2-C3-C4 -80°; P2-C3-C4-C5 180°; C3-C4-C5-O6 -62°; C4-C5-O6-H33 -69°; C1-P2-C7-N8 23°; hydrogen bond O12-H···O15 1.87 Å | 0.0
2: C1-P2-C3-C4 42°; P2-C3-C4-C5 173°; C3-C4-C5-O6 -67°; C4-C5-O6-H33 73°; C1-P2-C7-N8 13°; hydrogen bond O12-H···O15 1.87 Å | 1.0
3: C1-P2-C3-C4 49°; P2-C3-C4-C5 152°; C3-C4-C5-O6 -58°; C4-C5-O6-H33 -66°; C1-P2-C7-N8 30°; hydrogen bond O6-H···O12 2.02 Å; hydrogen bond O12-H···O15 1.92 Å | 3.1
4: C1-P2-C3-C4 -68°; P2-C3-C4-C5 -59°; C3-C4-C5-O6 75°; C4-C5-O6-H33 -79°; C1-P2-C7-N8 -118°; hydrogen bond O12-H···O15 2.00 Å | 7.3
5: C1-P2-C3-C4 -81°; P2-C3-C4-C5 177°; C3-C4-C5-O6 -65°; C4-C5-O6-H33 177°; C1-P2-C7-N8 21°; hydrogen bond O12-H···O15 1.91 Å | 10.2

## CC#CCC(=O)C(=O)CC(C)=O

1: C3-C4-C5-O6 -4°; C4-C5-C7-O8 -24°; C5-C7-C9-C10 -63°; C7-C9-C10-C11 169° | 0.0
2: C3-C4-C5-O6 3°; C4-C5-C7-O8 26°; C5-C7-C9-C10 64°; C7-C9-C10-C11 -172° | 0.0
3: C3-C4-C5-O6 4°; C4-C5-C7-O8 23°; C5-C7-C9-C10 64°; C7-C9-C10-C11 -169° | 0.0
4: C3-C4-C5-O6 5°; C4-C5-C7-O8 26°; C5-C7-C9-C10 64°; C7-C9-C10-C11 -171° | 0.1

## CN(C)CC(=O)N(C)CCl

1: C1-N2-C4-C5 175°; N2-C4-C5-O6 119°; C4-C5-N7-C8 -172°; C5-N7-C9-Cl10 -83° | 0.0
2: C1-N2-C4-C5 174°; N2-C4-C5-O6 115°; C4-C5-N7-C8 -13°; C5-N7-C9-Cl10 91° | 5.9
3: C1-N2-C4-C5 -62°; N2-C4-C5-O6 115°; C4-C5-N7-C8 7°; C5-N7-C9-Cl10 -92° | 6.6
4: C1-N2-C4-C5 -66°; N2-C4-C5-O6 0°; C4-C5-N7-C8 -172°; C5-N7-C9-Cl10 -82° | 10.5